# Geometry and vibrations of CC[P@@](C)n1nc([N+](=O)[O-])c(F)c1S, C6H9FN3O2PS (calculated, isolated molecules, Å, at the energy minimum)

23
CC[P@@](C)n1nc([N+](=O)[O-])c(F)c1S C6H9FN3O2PS
C -2.2514 -1.5225 0.1556
C -2.2511 0.0019 0.1341
P -1.1519 0.6622 -1.1708
C -1.1045 2.4231 -0.7051
N 0.3849 0.1669 -0.4694
N 0.7211 0.4740 0.8021
C 1.9011 -0.0890 0.9818
N 2.5843 0.0402 2.2480
O 3.6808 -0.5009 2.3158
O 2.0346 0.6632 3.1377
C 2.3408 -0.7697 -0.1644
F 3.4577 -1.4469 -0.3662
C 1.3386 -0.5903 -1.0882
S 1.1867 -1.1574 -2.7307
H -2.9175 -1.8963 0.9306
H -2.5766 -1.9320 -0.8001
H -1.2528 -1.9065 0.3640
H -1.9420 0.4111 1.0970
H -3.2488 0.3871 -0.0910
H -0.8693 2.5441 0.3507
H -2.0837 2.8537 -0.9167
H -0.3642 2.9430 -1.3102
H 2.3834 -1.7591 -2.7046

Vibrational wavenumbers, cm⁻¹: 27, 37, 47, 97, 108, 112, 144, 170, 189, 196, 208, 219, 243, 292, 314, 341, 356, 380, 394, 419, 582, 636, 666, 675, 688, 727, 740, 759, 772, 860, 893, 910, 960, 992, 1024, 1047, 1072, 1194, 1235, 1269, 1290, 1326, 1361, 1389, 1420, 1452, 1457, 1464, 1476, 1505, 1508, 1512, 1591, 1644, 2696, 3036, 3039, 3042, 3092, 3117, 3126, 3130, 3144
Zero-point energy: 4.328 eV
Entropy at 298.15 K (vibrations below 60 cm^-1 counted as 60): 526.3 J/(mol K)
Rotational constants (GHz): 0.697, 0.426, 0.318